Interaction energies of Sc1ccno1 and N#Cc1ccccc1 (benzonitrile), S···N (computed, gas phase, molecules kept rigid in the shapes that they have in contact, zero with the same shapes far apart, from a machine-learned potential, ±0.4 kJ/mol):

distance (Å),interaction energy (kJ/mol)
3.08,-14.9
3.28,-27.8
3.48,-30.8
3.68,-29.1
3.88,-25.7
4.18,-20.2
4.48,-15.4
4.98,-9.8
5.48,-6.4
6.48,-3.0
7.48,-1.6
9.48,-0.6